Tautomers, computed (isolated molecules, 298.15 K, ±1.9 kJ/mol):

tautomer A,tautomer B,ΔH (A to B) (kJ/mol),ΔG (A to B) (kJ/mol)
C=CC(CCCl)CC(=O)O,C=CC(C=C(O)O)CCCl,108,105